Computed reaction enthalpies from bond strengths (isolated molecules, 298.15 K, bond dissociation enthalpies in kcal/mol, machine-learned potential, ±0.5 kcal/mol):

CC1CSC1S(N)(=O)=O + ClCl -> CCl + NS(=O)(=O)C1SCC1Cl; broken C-C in CC1CSC1S(N)(=O)=O 90.9, Cl-Cl in ClCl 57.8; formed C-Cl in CCl 83.6, C-Cl in NS(=O)(=O)C1SCC1Cl 82.7; ΔH 148.7 - 166.3 = -17.6 kcal/mol